# Conformers (computed, isolated molecules, atoms numbered as in the SMILES, hydrogens last, ±0.4 kJ/mol)

## C[C@@H](C[Si](C)(C)C)c1ccc2oncc2c1

conformer  shape                                                    relative energy (kJ/mol)
1          C1-C2-C3-Si4 -176°; C2-C3-Si4-C5 166°; C1-C2-C8-C9 -65°  0.00
2          C1-C2-C3-Si4 -175°; C2-C3-Si4-C5 -73°; C1-C2-C8-C9 115°  1.26
3          C1-C2-C3-Si4 76°; C2-C3-Si4-C5 -50°; C1-C2-C8-C9 165°    6.70
4          C1-C2-C3-Si4 -64°; C2-C3-Si4-C5 -38°; C1-C2-C8-C9 -65°   7.07
5          C1-C2-C3-Si4 -64°; C2-C3-Si4-C5 -157°; C1-C2-C8-C9 113°  8.56

## CC(C)(C)[C@@H]1CCCNC1

conformer  shape                                   relative energy (kJ/mol)
1          C1-C2-C5-C6 -176°; C2 on C5 equatorial  0.00
2          C1-C2-C5-C6 -67°                        24.79

## CC(=O)NCC(=O)O[C@@H](C)C[S@](C)=O

conformer  shape                                                                                                                        relative energy (kJ/mol)
1          C1-C2-N4-C5 -169°; C2-N4-C5-C6 108°; N4-C5-C6-O7 142°; C5-C6-O8-C9 169°; C6-O8-C9-C10 131°; hydrogen bond N4-H···O14 2.04 Å  0.00
2          C1-C2-N4-C5 -178°; C2-N4-C5-C6 164°; N4-C5-C6-O7 165°; C5-C6-O8-C9 174°; C6-O8-C9-C10 98°; hydrogen bond N4-H···O14 2.06 Å   6.73
3          C1-C2-N4-C5 -180°; C2-N4-C5-C6 -164°; N4-C5-C6-O7 -5°; C5-C6-O8-C9 171°; C6-O8-C9-C10 168°                                   6.99
4          C1-C2-N4-C5 -180°; C2-N4-C5-C6 176°; N4-C5-C6-O7 1°; C5-C6-O8-C9 -178°; C6-O8-C9-C10 160°                                    8.39
5          C1-C2-N4-C5 180°; C2-N4-C5-C6 -178°; N4-C5-C6-O7 0°; C5-C6-O8-C9 179°; C6-O8-C9-C10 158°                                     12.63